# Geometry and vibrations (calculated, isolated molecules, Å, at the energy minimum)

## O=[N+]([O-])COC(=S)CF, C3H4FNO3S

Vibrational wavenumbers, cm⁻¹: 43, 56, 82, 102, 208, 295, 318, 369, 493, 548, 565, 621, 719, 730, 918, 1012, 1084, 1092, 1159, 1199, 1275, 1290, 1338, 1384, 1410, 1418, 1472, 1490, 1643, 3055, 3110, 3118, 3201
Zero-point energy: 220 kJ/mol
Entropy at 298.15 K (vibrations below 60 cm^-1 counted as 60): 401.9 J/(mol K)
Rotational constants (GHz): 2.896, 0.793, 0.733

13
O=[N+]([O-])COC(=S)CF C3H4FNO3S
O -0.0016 -2.3888 -2.2373
N -0.0014 -1.7946 -1.1742
O -0.5339 -2.1439 -0.1418
C 0.7720 -0.4952 -1.1932
O 0.7240 0.1280 0.0433
C -0.3986 0.8238 0.3615
S -1.6518 1.1258 -0.6001
C -0.2444 1.2441 1.7973
F -1.2623 2.0587 2.1958
H 0.3292 0.0954 -1.9889
H 1.8017 -0.7647 -1.3939
H -0.2377 0.3444 2.4145
H 0.7050 1.7670 1.9171

## O=[N+]([O-])COC(=S)COc1ccccc1, C9H9NO4S

Vibrational wavenumbers, cm⁻¹: 24, 33, 42, 57, 84, 101, 162, 246, 270, 298, 329, 344, 420, 449, 483, 515, 542, 565, 573, 622, 639, 704, 720, 766, 788, 799, 836, 904, 919, 980, 999, 1014, 1016, 1046, 1089, 1097, 1109, 1140, 1171, 1198, 1229, 1234, 1269, 1297, 1311, 1343, 1362, 1384, 1400, 1420, 1473, 1485, 1494, 1534, 1639, 1643, 1652, 3063, 3116, 3116, 3186, 3193, 3199, 3205, 3210, 3215
Zero-point energy: 465 kJ/mol
Entropy at 298.15 K (vibrations below 60 cm^-1 counted as 60): 493.0 J/(mol K)
Rotational constants (GHz): 1.062, 0.287, 0.274

24
O=[N+]([O-])COC(=S)COc1ccccc1 C9H9NO4S
O -1.7552 -3.8386 -0.9554
N -2.2415 -2.9689 -1.6465
O -3.1583 -3.0888 -2.4397
C -1.6689 -1.5721 -1.5754
O -0.6803 -1.4779 -0.6068
C -1.0658 -1.3638 0.6760
S -2.5894 -1.3557 1.2234
C 0.1483 -1.3040 1.5790
O 1.2945 -0.7753 0.9660
C 1.2778 0.5552 0.6462
C 0.2492 1.4302 0.9791
C 0.3490 2.7699 0.6005
C 1.4528 3.2326 -0.0984
C 2.4761 2.3434 -0.4243
C 2.3920 1.0109 -0.0572
H -1.2054 -1.3922 -2.5382
H -2.5145 -0.9184 -1.3857
H -0.1230 -0.7696 2.4892
H 0.4015 -2.3306 1.8424
H -0.6227 1.0984 1.5230
H -0.4514 3.4478 0.8611
H 1.5195 4.2709 -0.3878
H 3.3429 2.6905 -0.9684
H 3.1729 0.3059 -0.3023

## O=[N+]([O-])COC(=S)Cc1ccc([N+](=O)[O-])cc1, C9H8N2O5S

Vibrational wavenumbers, cm⁻¹: 14, 22, 32, 50, 56, 68, 95, 135, 192, 277, 295, 318, 322, 373, 388, 416, 444, 490, 529, 564, 576, 620, 640, 671, 702, 724, 743, 792, 821, 848, 872, 884, 917, 932, 984, 995, 1036, 1078, 1102, 1126, 1134, 1167, 1198, 1219, 1234, 1280, 1302, 1334, 1343, 1352, 1384, 1387, 1413, 1449, 1471, 1481, 1534, 1588, 1642, 1650, 1658, 3070, 3116, 3146, 3189, 3192, 3199, 3236, 3236
Zero-point energy: 459 kJ/mol
Entropy at 298.15 K (vibrations below 60 cm^-1 counted as 60): 530.9 J/(mol K)
Rotational constants (GHz): 0.750, 0.233, 0.210

25
O=[N+]([O-])COC(=S)Cc1ccc([N+](=O)[O-])cc1 C9H8N2O5S
O -1.8834 0.4612 1.4566
N -2.1164 1.5477 1.9429
O -3.0344 1.8370 2.6891
C -1.2107 2.7100 1.6006
O -0.1590 2.3011 0.7946
C 0.8754 1.6471 1.3792
S 1.0610 1.4139 2.9703
C 1.7939 1.1359 0.3049
C 1.1551 -0.0489 -0.3824
C 0.4886 0.1092 -1.5951
C -0.1282 -0.9718 -2.2096
C -0.0688 -2.2062 -1.5842
N -0.7174 -3.3561 -2.2275
O -1.2702 -3.1662 -3.3007
O -0.6632 -4.4319 -1.6508
C 0.5817 -2.3959 -0.3749
C 1.1948 -1.3045 0.2227
H -0.8883 3.1187 2.5531
H -1.8185 3.4024 1.0305
H 2.7369 0.8543 0.7635
H 1.9664 1.9351 -0.4161
H 0.4499 1.0835 -2.0621
H -0.6462 -0.8734 -3.1501
H 0.5994 -3.3755 0.0751
H 1.7015 -1.4266 1.1705

## O=[N+]([O-])c1ccc(CC(=S)OCB(O)O)cc1, C9H10BNO5S

Vibrational wavenumbers, cm⁻¹: 20, 28, 38, 51, 58, 69, 89, 136, 190, 236, 277, 292, 310, 362, 373, 402, 418, 436, 482, 497, 529, 546, 590, 615, 622, 640, 674, 704, 737, 777, 792, 821, 854, 872, 886, 905, 927, 986, 998, 1012, 1028, 1036, 1043, 1116, 1134, 1143, 1198, 1217, 1240, 1258, 1280, 1315, 1332, 1342, 1371, 1386, 1400, 1447, 1461, 1471, 1484, 1533, 1588, 1646, 1655, 3072, 3074, 3130, 3152, 3192, 3195, 3235, 3235, 3835, 3857
Zero-point energy: 517 kJ/mol
Entropy at 298.15 K (vibrations below 60 cm^-1 counted as 60): 543.4 J/(mol K)
Rotational constants (GHz): 0.709, 0.240, 0.212

27
O=[N+]([O-])c1ccc(CC(=S)OCB(O)O)cc1 C9H10BNO5S
O 1.6834 1.1109 4.2612
N 2.2926 1.2609 3.2126
O 3.2330 2.0241 3.0531
C 1.8619 0.4629 2.0572
C 0.8210 -0.4377 2.2195
C 0.4228 -1.1917 1.1232
C 1.0560 -1.0430 -0.1126
C 0.5663 -1.8048 -1.3208
C -0.5347 -0.9965 -1.9639
S -0.3168 0.0157 -3.2210
O -1.6648 -1.1690 -1.2864
C -2.7907 -0.3268 -1.6264
B -2.5778 1.1672 -1.1323
O -3.4321 2.0999 -1.6190
O -1.6509 1.5177 -0.2024
C 2.0969 -0.1231 -0.2413
C 2.5117 0.6347 0.8452
H 0.3462 -0.5386 3.1825
H -0.3866 -1.9013 1.2265
H 0.1672 -2.7731 -1.0202
H 1.3686 -1.9450 -2.0382
H -3.6306 -0.7891 -1.1098
H -2.9724 -0.3735 -2.6986
H -3.2717 2.9684 -1.2438
H -1.0911 0.7947 0.0906
H 2.5770 0.0072 -1.2012
H 3.3156 1.3490 0.7663

## O=[N+]([O-])c1ccc(CC(=S)OCBr)cc1, C9H8BrNO3S

Vibrational wavenumbers, cm⁻¹: 12, 20, 36, 54, 64, 71, 139, 191, 281, 287, 305, 336, 373, 400, 417, 484, 529, 560, 597, 640, 659, 673, 701, 736, 787, 821, 848, 872, 883, 923, 952, 984, 995, 1036, 1057, 1113, 1132, 1134, 1198, 1214, 1229, 1265, 1304, 1323, 1334, 1342, 1363, 1387, 1449, 1477, 1483, 1534, 1587, 1648, 1656, 3072, 3118, 3148, 3192, 3195, 3213, 3236, 3236
Zero-point energy: 426 kJ/mol
Entropy at 298.15 K (vibrations below 60 cm^-1 counted as 60): 512.5 J/(mol K)
Rotational constants (GHz): 0.622, 0.221, 0.186

23
O=[N+]([O-])c1ccc(CC(=S)OCBr)cc1 C9H8BrNO3S
O 2.7404 -2.1335 3.2199
N 2.0465 -1.1277 3.2198
O 1.7087 -0.5130 4.2205
C 1.5850 -0.6201 1.9214
C 1.9474 -1.3026 0.7709
C 1.5095 -0.8137 -0.4518
C 0.7300 0.3403 -0.5184
C 0.2313 0.8351 -1.8559
C -1.1466 0.2795 -2.1028
S -1.4664 -1.0881 -2.9109
O -2.0521 1.0722 -1.4919
C -3.3889 0.6506 -1.4364
Br -3.6681 -0.5615 0.0491
C 0.3776 0.9999 0.6587
C 0.8041 0.5243 1.8905
H 2.5558 -2.1899 0.8439
H 1.7717 -1.3348 -1.3624
H 0.8899 0.5014 -2.6520
H 0.1776 1.9235 -1.8580
H -3.6765 0.1184 -2.3362
H -3.9845 1.5315 -1.2422
H -0.2373 1.8880 0.6118
H 0.5449 1.0201 2.8123

## O=[N+]([O-])c1ccc(CC(=S)OCC(F)(F)F)cc1, C10H8F3NO3S

Vibrational wavenumbers, cm⁻¹: 13, 23, 30, 47, 56, 64, 99, 126, 191, 200, 214, 282, 293, 362, 368, 377, 417, 425, 482, 521, 529, 542, 574, 589, 640, 669, 679, 716, 756, 804, 822, 850, 872, 875, 887, 942, 980, 986, 997, 1036, 1077, 1122, 1133, 1157, 1198, 1200, 1213, 1222, 1247, 1289, 1314, 1321, 1331, 1342, 1371, 1386, 1449, 1450, 1482, 1492, 1534, 1587, 1648, 1656, 3070, 3082, 3143, 3150, 3191, 3196, 3235, 3236
Zero-point energy: 466 kJ/mol
Entropy at 298.15 K (vibrations below 60 cm^-1 counted as 60): 551.0 J/(mol K)
Rotational constants (GHz): 0.566, 0.187, 0.154

26
O=[N+]([O-])c1ccc(CC(=S)OCC(F)(F)F)cc1 C10H8F3NO3S
O -2.1645 -1.4207 4.4703
N -2.5175 -0.8477 3.4503
O -3.6779 -0.7095 3.0927
C -1.4690 -0.2847 2.5896
C -1.8409 0.3877 1.4359
C -0.8435 0.9153 0.6280
C 0.5004 0.7715 0.9736
C 1.5882 1.3047 0.0717
C 1.9013 0.2893 -0.9963
S 3.1672 -0.7281 -0.9806
O 0.9460 0.3225 -1.9332
C 1.0134 -0.6399 -2.9709
C -0.1997 -0.4119 -3.8390
F -1.3336 -0.5445 -3.1518
F -0.1981 0.8015 -4.3894
F -0.2056 -1.3121 -4.8243
C 0.8406 0.0856 2.1388
C -0.1437 -0.4475 2.9595
H -2.8856 0.4864 1.1879
H -1.1107 1.4361 -0.2810
H 1.2587 2.2253 -0.4105
H 2.4927 1.4979 0.6395
H 1.9166 -0.5123 -3.5644
H 0.9861 -1.6498 -2.5658
H 1.8821 -0.0355 2.4031
H 0.0971 -0.9796 3.8659